## Bonds broken and formed (computed, isolated molecules, 298.15 K, bond dissociation enthalpies in kcal/mol, from a machine-learned potential, ±0.5 kcal/mol)

CP(C)c1cnn[nH]1 + water (O) → Oc1cnn[nH]1 + CPC
Broken: C-P in CP(C)c1cnn[nH]1 95.8, O-H in water (O) 118.6
Formed: C-O in Oc1cnn[nH]1 115.7, P-H in CPC 80.1
ΔH = 214.4 - 195.8 = 18.6 kcal/mol